A distorted molecule, calculated positions (Å) and forces (eV/Å, ±0.009). Atoms in the order of the SMILES, hydrogens last

## CN(C)C(=C=O)CN

Energy above the relaxed shape: 7.947 eV

atom x y z Fx Fy Fz
C1 -0.224 0.831 -1.561 3.913 10.204 -2.200
N2 -0.112 0.782 -0.221 -0.561 -4.182 1.899
C3 0.767 1.629 0.405 2.620 -0.959 5.085
C4 0.071 -0.552 0.091 2.435 -6.644 -0.626
C5 0.956 -1.511 -0.820 -18.981 19.057 27.211
O6 1.471 -1.922 -1.546 17.028 -14.991 -24.782
C7 -0.296 -1.249 1.421 -0.591 -3.555 -4.910
N8 -1.781 -1.306 1.454 3.382 -15.966 3.859
H9 0.713 0.951 -2.217 -0.464 -1.017 1.095
H10 -0.563 1.982 -1.681 0.340 -1.864 -0.582
H11 -0.899 0.358 -2.041 -4.612 -3.971 -2.493
H12 1.808 1.518 0.127 0.381 0.325 -0.920
H13 0.954 1.238 1.630 -1.146 1.328 -3.275
H14 0.403 2.605 0.409 -0.223 1.782 0.046
H15 0.132 -0.705 2.176 0.524 0.845 2.488
H16 0.152 -2.401 1.338 -1.018 3.112 0.610
H17 -1.984 -0.558 1.195 -4.637 15.532 -4.639
H18 -2.187 -1.897 0.624 1.612 0.963 2.136